Calculated bonds broken and formed (isolated molecules, 298.15 K, bond dissociation enthalpies in kJ/mol, ±2 kJ/mol):

FC(F)C1OC1C1CC1 + Br (hydrogen bromide) → BrC1CC1 (bromocyclopropane) + FC(F)C1CO1 (difluoromethyloxirane); broken C-C in FC(F)C1OC1C1CC1 446, Br-H in Br (hydrogen bromide) 365; formed C-Br in BrC1CC1 (bromocyclopropane) 324, C-H in FC(F)C1CO1 (difluoromethyloxirane) 437; ΔH 811 - 761 = 50 kJ/mol